## Bond dissociation enthalpies of CN(C)CC(=O)NCC(F)(F)F, computed (gas phase, 298.15 K, ±2 kJ/mol)

bond: radicals formed | bond dissociation enthalpy (kJ/mol)
C-N: methyl radical ([CH3]) + C[N]CC(=O)NCC(F)(F)F | 329
C-N: C[N]C + [CH2]C(=O)NCC(F)(F)F | 331
C-C: [CH2]N(C)C + O=[C]NCC(F)(F)F | 350
C-N: CN(C)C[C]=O + [NH]CC(F)(F)F | 416
C-N: CN(C)CC([NH])=O + [CH2]C(F)(F)F | 425
C-C: [CH2]NC(=O)CN(C)C + F[C](F)F | 389
C-F: CN(C)CC(=O)NC[C](F)F + fluorine atom ([F]) | 535
C-H: [CH2]N(C)CC(=O)NCC(F)(F)F + hydrogen atom ([H]) | 395
C-H: CN(C)[CH]C(=O)NCC(F)(F)F + hydrogen atom ([H]) | 375
N-H: CN(C)CC(=O)[N]CC(F)(F)F + hydrogen atom ([H]) | 472
C-H: CN(C)CC(=O)N[CH]C(F)(F)F + hydrogen atom ([H]) | 395